# Calculated conformers (isolated molecules, atoms numbered as in the SMILES, hydrogens last, machine-learned potential, ±0.1 kcal/mol)

## CC(=O)NC/C(O)=C\C(=O)O

conformer: shape | ΔE (kcal/mol)
1: C1-C2-N4-C5 176°; C2-N4-C5-C6 76°; N4-C5-C6-O7 -69°; C5-C6-O7-H18 9°; C6-C8-C9-O10 -6°; hydrogen bond O7-H···O3 1.76 Å | 0.00
2: C1-C2-N4-C5 172°; C2-N4-C5-C6 77°; N4-C5-C6-O7 -68°; C5-C6-O7-H18 8°; C6-C8-C9-O10 -6°; hydrogen bond O7-H···O3 1.75 Å | 0.01
3: C1-C2-N4-C5 175°; C2-N4-C5-C6 77°; N4-C5-C6-O7 -68°; C5-C6-O7-H18 7°; C6-C8-C9-O10 176°; hydrogen bond O7-H···O3 1.77 Å | 2.99
4: C1-C2-N4-C5 176°; C2-N4-C5-C6 77°; N4-C5-C6-O7 -69°; C5-C6-O7-H18 8°; C6-C8-C9-O10 177°; hydrogen bond O7-H···O3 1.77 Å | 3.01
5: C1-C2-N4-C5 -175°; C2-N4-C5-C6 -75°; N4-C5-C6-O7 73°; C5-C6-O7-H18 -12°; C6-C8-C9-O10 11°; hydrogen bond O7-H···O3 1.76 Å | 4.44

## CC(=O)NC/C(O)=C\C(C)(C)C

1: C1-C2-N4-C5 177°; C2-N4-C5-C6 79°; N4-C5-C6-O7 -68°; C5-C6-O7-H19 6°; C6-C8-C9-C10 -176°; hydrogen bond O7-H···O3 1.85 Å | 0.00
2: C1-C2-N4-C5 179°; C2-N4-C5-C6 77°; N4-C5-C6-O7 -71°; C5-C6-O7-H19 10°; C6-C8-C9-C10 -174°; hydrogen bond O7-H···O3 1.85 Å | 0.04
3: C1-C2-N4-C5 179°; C2-N4-C5-C6 80°; N4-C5-C6-O7 -68°; C5-C6-O7-H19 5°; C6-C8-C9-C10 -1°; hydrogen bond O7-H···O3 1.85 Å | 0.78
4: C1-C2-N4-C5 -177°; C2-N4-C5-C6 121°; N4-C5-C6-O7 57°; C5-C6-O7-H19 -177°; C6-C8-C9-C10 -179° | 1.98
5: C1-C2-N4-C5 177°; C2-N4-C5-C6 -121°; N4-C5-C6-O7 -59°; C5-C6-O7-H19 178°; C6-C8-C9-C10 62° | 2.28